## Conformers of NC(=O)c1cccc(/C=C/CS)c1, computed (gas phase, atoms numbered as in the SMILES, hydrogens last, from a machine-learned potential, ±0.004 eV)

conformer	shape	energy above the lowest (eV)
1	H14-N1-C2-O3 -10°; N1-C2-C4-C5 19°; C7-C8-C9-C10 -12°; C9-C10-C11-S12 -118°; C10-C11-S12-H23 57°	0.000
2	H14-N1-C2-O3 -159°; N1-C2-C4-C5 20°; C7-C8-C9-C10 -2°; C9-C10-C11-S12 118°; C10-C11-S12-H23 -57°	0.001
3	H14-N1-C2-O3 10°; N1-C2-C4-C5 -20°; C7-C8-C9-C10 -175°; C9-C10-C11-S12 117°; C10-C11-S12-H23 -57°	0.003
4	H14-N1-C2-O3 10°; N1-C2-C4-C5 159°; C7-C8-C9-C10 168°; C9-C10-C11-S12 -116°; C10-C11-S12-H23 57°	0.005
5	H14-N1-C2-O3 9°; N1-C2-C4-C5 161°; C7-C8-C9-C10 -13°; C9-C10-C11-S12 -117°; C10-C11-S12-H23 58°	0.010